Calculated proton affinities of CCC(O)C(=O)CO (isolated molecules, 298.15 K, machine-learned potential, ±0.5 kcal/mol)

ion formed: atom; proton affinity (kcal/mol)
CCC(O)C(=[OH+])CO: O; 198.2
CCC([OH2+])C(=O)CO: O; 193.1